# Computed electron affinities of radicals (isolated molecules, 298.15 K, from a machine-learned potential, ±3 kJ/mol)

radical                        anion                           electron affinity (kJ/mol)
C=CC(OCC=C[N]C(C)=O)c1cccs1    C=CC(OCC=C[N-]C(C)=O)c1cccs1    277.4
[CH2]C(=O)NC=CCOC(C=C)c1cccs1  C=CC(OCC=CNC([CH2-])=O)c1cccs1  193.6
C=CC(OCC=C[O])c1ccc(N)cc1      C=CC(OCC=C[O-])c1ccc(N)cc1      223.1
C=CC(OCC=CO)c1ccc([NH])cc1     C=CC(OCC=CO)c1ccc([NH-])cc1     193.0